Enthalpies of isomers, calculated (gas phase, 298.15 K, from a machine-learned potential, ±1.1 kJ/mol)

C6H12O

| isomer | relative enthalpy (kJ/mol) |
| --- | --- |
| C/C=C/CCOC | 77 |
| CCC/C=C/OC | 68 |
| C/C(O)=C/C(C)C | 0 |

C15H13NO

| isomer | relative enthalpy (kJ/mol) |
| --- | --- |
| C#C[C@@H](C=C)OC/C=C\c1ccc(C#N)cc1 | 3 |
| C#C[C@@H](C=C)OC/C=C/c1ccc(C#N)cc1 | 0 |

C11H10O

| isomer | relative enthalpy (kJ/mol) |
| --- | --- |
| C=C(C#CC)/C=C\c1ccco1 | 26 |
| C=C(C#CC)/C=C/c1ccco1 | 0 |